**Reaction thermochemistry (calculated, gas phase, 298.15 K, ±3 kJ/mol)**

| reaction | type | heat of reaction (kJ/mol) | Gibbs energy of reaction (kJ/mol) |
| --- | --- | --- | --- |
| CC(=O)Nc1cc(C(=O)O)ccc1[N+](=O)[O-] + CO → COC(=O)c1ccc([N+](=O)[O-])c(NC(C)=O)c1 + O | reverse of the hydrolysis of the C(=O)-O bond | -22.7 | -17.6 |
| COC(=O)c1cc(NC(C)=O)c([N+](=O)[O-])cc1[N+](=O)[O-] + O → COC(=O)c1ccc([N+](=O)[O-])c(NC(C)=O)c1 + O[N+](=O)[O-] | reverse of the nitration of the aromatic ring with nitric acid | 91.7 | 84.4 |
| COC(=O)c1ccc([N+](=O)[O-])c(NC(C)=O)c1Cl + Cl → COC(=O)c1ccc([N+](=O)[O-])c(NC(C)=O)c1 + ClCl | reverse of the chlorination of the aromatic ring | 76.6 | 72.6 |
| CC(=O)Nc1cc(C)ccc1[N+](=O)[O-] + COC=O → COC(=O)c1ccc([N+](=O)[O-])c(NC(C)=O)c1 + C | reverse of the exchange of groups with methane | -30.9 | -18.8 |
| COc1cc(Br)cc([N+](=O)[O-])c1NC(C)=O + O → COc1cc(Br)ccc1NC(C)=O + O[N+](=O)[O-] | reverse of the nitration of the aromatic ring with nitric acid | 97.6 | 90.2 |
| CC(=O)O + COc1cc(Br)ccc1N → COc1cc(Br)ccc1NC(C)=O + O | reverse of the hydrolysis of the C(=O)-N bond | -9.5 | -3.9 |
| COc1cc(Br)c([N+](=O)[O-])cc1NC(C)=O + O → COc1cc(Br)ccc1NC(C)=O + O[N+](=O)[O-] | reverse of the nitration of the aromatic ring with nitric acid | 98.8 | 92.4 |
| COc1cc(Br)cc(Cl)c1NC(C)=O + Cl → COc1cc(Br)ccc1NC(C)=O + ClCl | reverse of the chlorination of the aromatic ring | 100.8 | 99.0 |
| COc1cc(CN)c(Cl)cc1S + Cl → COc1cc(CN)ccc1S + ClCl | reverse of the chlorination of the aromatic ring | 122.3 | 119.3 |
| COc1c(S)ccc(CN)c1[N+](=O)[O-] + O → COc1cc(CN)ccc1S + O[N+](=O)[O-] | reverse of the nitration of the aromatic ring with nitric acid | 99.9 | 91.5 |
| COc1cc(CN)c([N+](=O)[O-])cc1S + O → COc1cc(CN)ccc1S + O[N+](=O)[O-] | reverse of the nitration of the aromatic ring with nitric acid | 122.2 | 113.9 |
| CN + COc1cc(C)ccc1S → COc1cc(CN)ccc1S + C | reverse of the exchange of groups with methane | -19.4 | -8.5 |
| COc1cc(N)ccc1C(=O)O + O → COc1cc(N)ccc1C=O + OO | reverse of the oxidation of the C(=O)-H group with hydrogen peroxide | 357.3 | 350.7 |
| COc1cc(N)cc(Cl)c1C=O + Cl → COc1cc(N)ccc1C=O + ClCl | reverse of the chlorination of the aromatic ring | 100.5 | 99.5 |
| C=O + COc1cc(N)ccc1C → COc1cc(N)ccc1C=O + C | reverse of the exchange of groups with methane | -56.9 | -50.7 |
| Nc1ccc(C=O)c(OCCl)c1 + Cl → COc1cc(N)ccc1C=O + ClCl | reverse of the chlorination of a saturated carbon | 124.6 | 121.6 |